Calculated bonds broken and formed (isolated molecules, 298.15 K, bond dissociation enthalpies in kJ/mol, from a machine-learned potential, ±1.9 kJ/mol):

CC(S)Br + hydrogen ([H][H]) -> bromoethane (CCBr) + hydrogen sulfide (S): ΔH -58.1 kJ/mol
  broken: C-S in CC(S)Br 299.7, H-H in hydrogen ([H][H]) 435.4
  formed: C-H in bromoethane (CCBr) 412.7, S-H in hydrogen sulfide (S) 380.5

COC(=O)CC=CC(F)(F)F + ammonia (N) -> NC=CC(F)(F)F + methyl acetate (COC(C)=O): ΔH 3.6 kJ/mol
  broken: C-C in COC(=O)CC=CC(F)(F)F 412.3, N-H in ammonia (N) 448.6
  formed: C-N in NC=CC(F)(F)F 445.2, C-H in methyl acetate (COC(C)=O) 412.1